**Calculated isomers (isolated molecules, 298.15 K)**

C18H22N2O (±1.3 kJ/mol):

isomer: ΔH relative to the lowest isomer listed (kJ/mol)
- CC(=O)[C@H]1C[C@H]2[C@@H](C[C@@H]1[C@H](C)c1ccccn1)C[C@H]2C#N: 0.0
- CC(=O)[C@H]1C[C@H]2[C@@H](C[C@@H]1[C@H](C)c1ccccn1)C[C@@H]2C#N: 1.0
- CC(=O)[C@H]1C[C@H]2[C@@H](C[C@H]1[C@@H](C)c1ccccn1)C[C@@H]2C#N: 3.8
- CC(=O)[C@H]1C[C@H]2[C@H](C[C@@H]1[C@@H](C)c1ccccn1)C[C@H]2C#N: 30.0

C4H6ClN3O (±1.7 kJ/mol):

- N#CCNC(=O)NCCl: 0.0
- N#CCNC(=O)[C@H](N)Cl: 17.9
- N#C[C@H](N)C(=O)NCCl: 26.8
- [N-]=[N+]=NC(=O)CCCCl: 143.3
- [N-]=[N+]=N[C@H]1C[C@H](Cl)CO1: 212.6

C14H25N3S (±1.2 kJ/mol):

- CC(C)[C@H]1CS[C@H](C(C)C)[C@@H]2CN(C#N)CN[C@@H]21: 0.0
- CC(C)[C@H]1CS[C@H](C(C)C)[C@H]2CN(C#N)CN[C@@H]21: 15.0
- CC(C)[C@H]1CS[C@H](C(C)C)[C@H]2CN(C#N)CN[C@H]21: 25.4
- CC(C)[C@H]1CS[C@H](C(C)C)[C@@H]2CN(C#N)CN[C@H]21: 25.8

C7H10F2O2 (±0.9 kJ/mol):

- CC#CC[C@H](O)[C@@H](O)C(F)F: 0.0
- CC#CC[C@H](O)[C@H](O)C(F)F: 2.7

C8H14ClFO (±2 kJ/mol):

- C[C@H]1CC[C@@](C)(Cl)O[C@@]1(C)F: 0.0
- O[C@H]1CC[C@@H](F)CC[C@H](Cl)C1: 66.7

C10H10ClF3O2 (±3 kJ/mol):

- OC(O)(CCl)Cc1ccc(C(F)(F)F)cc1: 0.0
- OC(O)(CCCl)c1ccc(C(F)(F)F)cc1: 4.6
- O[C@@H](Cc1ccc(Cl)cc1)[C@@H](O)C(F)(F)F: 37.5
- CO[C@](O)(CC(F)(F)F)c1ccc(Cl)cc1: 52.2
- FC(F)(F)O[C@H](Cl)CCOc1ccccc1: 75.9